# Electron affinities of radicals, calculated (isolated molecules, 298.15 K, machine-learned potential, ±0.6 kcal/mol)

radical	anion	electron affinity (kcal/mol)
COC(=O)C1COC(=O)[C]1C(C)C	COC(=O)C1COC(=O)[C-]1C(C)C	44.6
COC(=O)[C]1COC(=O)C1C(C)C	COC(=O)[C-]1COC(=O)C1C(C)C	51.3
[SiH3]c1ccc([S])s1	[SiH3]c1ccc([S-])s1	58.8
O=C1NC([N+](=O)[O-])[C]1c1ccc([N+](=O)[O-])cc1	O=C1NC([N+](=O)[O-])[C-]1c1ccc([N+](=O)[O-])cc1	76.3
[NH]C(=O)c1ccc(OC(F)(F)F)s1	[NH-]C(=O)c1ccc(OC(F)(F)F)s1	78.2